A distorted molecule, computed positions (Å), relaxed positions (Å), forces (meV/Å, ±9) and work on the way back, half of force times distance (meV). Atoms in the order of the SMILES, hydrogens last

C[Si](C)(C)BCc1ccc(C#N)cc1

atom x y z x0 y0 z0 Fx Fy Fz work
C1 -0.046 -1.766 2.313 0.032 -1.760 2.297 1109 106 280 41
Si2 -0.923 -0.275 1.698 -0.893 -0.208 1.783 1824 2489 2391 212
C3 -1.725 0.538 3.307 -1.809 0.451 3.283 -1225 -1539 -1214 133
C4 -2.101 -0.675 0.426 -2.143 -0.646 0.454 -3230 751 -54 78
B5 0.383 1.216 1.069 0.322 1.249 1.096 -2913 89 737 100
C6 1.815 1.078 0.707 1.822 1.068 0.666 1915 -151 -476 17
C7 1.459 0.645 -0.676 1.465 0.677 -0.751 -398 3779 -2936 169
C8 1.417 -0.625 -1.171 1.392 -0.669 -1.128 893 -3581 2514 122
C9 1.071 -1.038 -2.438 0.996 -1.033 -2.405 -1264 -750 -895 31
C10 0.653 -0.044 -3.345 0.647 -0.044 -3.327 1322 623 3082 24
C11 0.271 -0.356 -4.604 0.232 -0.415 -4.649 -4587 -3772 -11611 462
N12 -0.179 -0.733 -5.764 -0.105 -0.715 -5.717 3498 2916 8705 360
C13 0.691 1.297 -2.933 0.702 1.302 -2.966 285 2213 304 2
C14 1.114 1.729 -1.656 1.101 1.653 -1.685 -249 -7145 -490 280
H15 -0.745 -2.463 2.757 -0.660 -2.493 2.716 51 -268 219 2
H16 0.762 -1.475 3.033 0.782 -1.542 3.058 -831 -327 -405 -2
H17 0.457 -2.233 1.474 0.537 -2.234 1.455 72 -400 -112 4
H18 -2.484 -0.215 3.653 -2.513 -0.293 3.657 610 449 -70 -26
H19 -1.099 0.771 4.164 -1.125 0.700 4.096 208 127 -294 3
H20 -2.347 1.374 2.986 -2.372 1.351 3.033 265 336 223 -2
H21 -1.680 -1.089 -0.453 -1.653 -1.046 -0.435 433 -468 -834 -12
H22 -2.710 0.232 0.134 -2.716 0.231 0.153 767 -807 164 0
H23 -2.866 -1.363 0.846 -2.845 -1.398 0.819 435 84 -379 8
H24 -0.141 2.298 0.896 -0.160 2.324 0.874 147 -259 -15 -5
H25 2.382 0.322 1.172 2.361 0.258 1.151 464 -1207 685 27
H26 2.462 1.935 0.672 2.418 1.978 0.671 -29 660 -113 15
H27 1.700 -1.480 -0.435 1.665 -1.433 -0.414 -503 1555 -1218 33
H28 0.909 -2.139 -2.692 0.954 -2.072 -2.693 645 1745 356 73
H29 0.417 2.111 -3.645 0.430 2.061 -3.685 171 -977 455 16
H30 1.147 2.689 -1.403 1.140 2.697 -1.402 115 3729 1001 15

Sum of the work: 2180 meV. Energy above the relaxed shape: 2286 meV